Bond dissociation enthalpies, computed (isolated molecules, 298.15 K, ±0.02 eV):

CN(C)COC(=O)CO:

| bond | radicals formed | bond dissociation enthalpy (eV) |
| --- | --- | --- |
| O-H | CN(C)COC(=O)C[O] + hydrogen atom ([H]) | 4.754 |
| C-O | CN(C)C[O] + O=[C]CO | 4.399 |
| C-H | CN(C)[CH]OC(=O)CO + hydrogen atom ([H]) | 4.175 |
| C-H | [CH2]N(C)COC(=O)CO + hydrogen atom ([H]) | 4.083 |
| C-O | [CH2]C(=O)OCN(C)C + hydroxyl radical ([OH]) | 3.947 |
| C-C | CN(C)CO[C]=O + [CH2]O | 3.856 |
| C-O | [CH2]N(C)C + [O]C(=O)CO | 3.850 |
| C-H | CN(C)COC(=O)[CH]O + hydrogen atom ([H]) | 3.681 |
| C-N | C[N]C + [CH2]OC(=O)CO | 3.656 |
| C-N | methyl radical ([CH3]) + C[N]COC(=O)CO | 3.543 |

CSCC(C)CC#N:

| bond | radicals formed | bond dissociation enthalpy (eV) |
| --- | --- | --- |
| C-C | [CH2]C(C)CSC + [C]#N | 5.308 |
| C-H | [CH2]C(CC#N)CSC + hydrogen atom ([H]) | 4.434 |
| C-H | CSC[C](C)CC#N + hydrogen atom ([H]) | 4.195 |
| C-H | CSCC(C)[CH]C#N + hydrogen atom ([H]) | 4.061 |
| C-H | [CH2]SCC(C)CC#N + hydrogen atom ([H]) | 4.048 |
| C-H | CS[CH]C(C)CC#N + hydrogen atom ([H]) | 4.030 |
| C-C | CSC[CH]CC#N + methyl radical ([CH3]) | 3.877 |
| C-C | [CH2]SC + C[CH]CC#N | 3.578 |
| C-C | C[CH]CSC + [CH2]C#N | 3.542 |
| C-S | C[S] + [CH2]C(C)CC#N | 3.199 |
| C-S | methyl radical ([CH3]) + CC(C[S])CC#N | 3.185 |

CSC1CC(=O)N(C(C)(C)C)C1:

| bond | radicals formed | bond dissociation enthalpy (eV) |
| --- | --- | --- |
| C-H | [CH2]C(C)(C)N1CC(SC)CC1=O + hydrogen atom ([H]) | 4.461 |
| C-H | CSC1[CH]C(=O)N(C(C)(C)C)C1 + hydrogen atom ([H]) | 4.062 |
| C-H | [CH2]SC1CC(=O)N(C(C)(C)C)C1 + hydrogen atom ([H]) | 4.057 |
| C-H | CS[C]1CC(=O)N(C(C)(C)C)C1 + hydrogen atom ([H]) | 3.976 |
| C-N | CSC1C[N]C(=O)C1 + tert-butyl radical (C[C](C)C) | 3.940 |
| C-H | CSC1[CH]N(C(C)(C)C)C(=O)C1 + hydrogen atom ([H]) | 3.892 |
| C-C | CSC1CC(=O)N([C](C)C)C1 + methyl radical ([CH3]) | 3.612 |
| C-S | methyl radical ([CH3]) + CC(C)(C)N1CC([S])CC1=O | 3.215 |
| C-S | C[S] + CC(C)(C)N1C[CH]CC1=O | 3.075 |

C=CC(=O)CCC(=O)CO:

| bond | radicals formed | bond dissociation enthalpy (eV) |
| --- | --- | --- |
| C-H | [CH]=CC(=O)CCC(=O)CO + hydrogen atom ([H]) | 4.798 |
| O-H | C=CC(=O)CCC(=O)C[O] + hydrogen atom ([H]) | 4.740 |
| C-H | C=[C]C(=O)CCC(=O)CO + hydrogen atom ([H]) | 4.706 |
| C-C | vinyl radical ([CH]=C) + O=[C]CCC(=O)CO | 4.207 |
| C-H | C=CC(=O)[CH]CC(=O)CO + hydrogen atom ([H]) | 4.084 |
| C-H | C=CC(=O)C[CH]C(=O)CO + hydrogen atom ([H]) | 4.055 |
| C-O | [CH2]C(=O)CCC(=O)C=C + hydroxyl radical ([OH]) | 3.938 |
| C-C | [CH2]CC(=O)C=C + O=[C]CO | 3.849 |
| C-C | C=C[C]=O + [CH2]CC(=O)CO | 3.722 |
| C-C | C=CC(=O)CC[C]=O + [CH2]O | 3.651 |
| C-H | C=CC(=O)CCC(=O)[CH]O + hydrogen atom ([H]) | 3.538 |
| C-C | [CH2]C(=O)C=C + [CH2]C(=O)CO | 3.503 |

CN(C)c1ccccc1C1CC1:

| bond | radicals formed | bond dissociation enthalpy (eV) |
| --- | --- | --- |
| C-H | CN(C)c1cc[c]cc1C1CC1 + hydrogen atom ([H]) | 4.901 |
| C-H | CN(C)c1c[c]ccc1C1CC1 + hydrogen atom ([H]) | 4.876 |
| C-H | CN(C)c1[c]cccc1C1CC1 + hydrogen atom ([H]) | 4.846 |
| C-H | CN(C)c1ccc[c]c1C1CC1 + hydrogen atom ([H]) | 4.820 |
| C-C | CN(C)c1[c]cccc1 + [CH]1CC1 | 4.744 |
| C-H | CN(C)c1ccccc1C1[CH]C1 + hydrogen atom ([H]) | 4.674 |
| C-H | CN(C)c1ccccc1[C]1CC1 + hydrogen atom ([H]) | 4.191 |
| C-N | C[N]C + [c]1ccccc1C1CC1 | 3.991 |
| C-H | [CH2]N(C)c1ccccc1C1CC1 + hydrogen atom ([H]) | 3.971 |
| C-N | methyl radical ([CH3]) + C[N]c1ccccc1C1CC1 | 2.931 |

CC(=O)NCC(=O)C=CCC1CC1:

| bond | radicals formed | bond dissociation enthalpy (eV) |
| --- | --- | --- |
| N-H | CC(=O)[N]CC(=O)C=CCC1CC1 + hydrogen atom ([H]) | 4.796 |
| C-H | CC(=O)NCC(=O)[C]=CCC1CC1 + hydrogen atom ([H]) | 4.776 |
| C-H | CC(=O)NCC(=O)C=CCC1[CH]C1 + hydrogen atom ([H]) | 4.721 |
| C-H | CC(=O)NCC(=O)C=[C]CC1CC1 + hydrogen atom ([H]) | 4.662 |
| C-H | CC(=O)NCC(=O)C=CC[C]1CC1 + hydrogen atom ([H]) | 4.619 |
| C-C | CC(=O)NC[C]=O + [CH]=CCC1CC1 | 4.346 |
| C-C | [CH]=CC(=O)CNC(C)=O + [CH2]C1CC1 | 4.329 |
| C-H | [CH2]C(=O)NCC(=O)C=CCC1CC1 + hydrogen atom ([H]) | 4.268 |
| C-N | acetyl radical (C[C]=O) + [NH]CC(=O)C=CCC1CC1 | 4.233 |
| C-N | CC([NH])=O + [CH2]C(=O)C=CCC1CC1 | 3.968 |
| C-C | methyl radical ([CH3]) + O=[C]NCC(=O)C=CCC1CC1 | 3.860 |
| C-C | [CH2]C=CC(=O)CNC(C)=O + [CH]1CC1 | 3.536 |
| C-H | CC(=O)N[CH]C(=O)C=CCC1CC1 + hydrogen atom ([H]) | 3.493 |
| C-H | CC(=O)NCC(=O)C=C[CH]C1CC1 + hydrogen atom ([H]) | 3.466 |
| C-C | [CH2]NC(C)=O + O=[C]C=CCC1CC1 | 3.408 |

COCNC(=O)NCS:

| bond | radicals formed | bond dissociation enthalpy (eV) |
| --- | --- | --- |
| N-H | COC[N]C(=O)NCS + hydrogen atom ([H]) | 4.580 |
| N-H | COCNC(=O)[N]CS + hydrogen atom ([H]) | 4.472 |
| C-H | [CH2]OCNC(=O)NCS + hydrogen atom ([H]) | 4.323 |
| C-N | COC[NH] + O=[C]NCS | 4.238 |
| C-H | CO[CH]NC(=O)NCS + hydrogen atom ([H]) | 4.177 |
| C-N | COCN[C]=O + [NH]CS | 4.156 |
| C-N | [CH2]OC + [NH]C(=O)NCS | 4.041 |
| C-H | COCNC(=O)N[CH]S + hydrogen atom ([H]) | 4.038 |
| S-H | COCNC(=O)NC[S] + hydrogen atom ([H]) | 3.840 |
| C-N | COCNC([NH])=O + [CH2]S | 3.800 |
| C-O | methyl radical ([CH3]) + [O]CNC(=O)NCS | 3.701 |
| C-O | methoxy radical (C[O]) + [CH2]NC(=O)NCS | 3.657 |
| C-S | [CH2]NC(=O)NCOC + sulfanyl radical ([SH]) | 3.051 |